Calculated conformers (isolated molecules, atoms numbered as in the SMILES, hydrogens last, from a machine-learned potential, ±0.1 kcal/mol)

CN(CCN)[C@@H]1CNCc2nncc(C(F)(F)F)c21

| conformer | shape | energy above the lowest (kcal/mol) |
| --- | --- | --- |
| 1 | C1-N2-C3-C4 66°; N2-C3-C4-N5 58°; C3-C4-N5-H27 64°; C1-N2-C6-C7 62°; C13-C14-C15-F16 27° | 0.00 |
| 2 | C1-N2-C3-C4 67°; N2-C3-C4-N5 62°; C3-C4-N5-H27 -176°; C1-N2-C6-C7 64°; C13-C14-C15-F16 26° | 0.53 |
| 3 | C1-N2-C3-C4 -81°; N2-C3-C4-N5 176°; C3-C4-N5-H27 170°; C1-N2-C6-C7 -73°; C13-C14-C15-F16 148° | 1.40 |
| 4 | C1-N2-C3-C4 166°; N2-C3-C4-N5 -65°; C3-C4-N5-H27 -66°; C1-N2-C6-C7 70°; C13-C14-C15-F16 24° | 2.23 |
| 5 | C1-N2-C3-C4 -172°; N2-C3-C4-N5 174°; C3-C4-N5-H27 69°; C1-N2-C6-C7 -82°; C13-C14-C15-F16 26° | 2.64 |

CN(CCO)[C@@H]1C[C@@H](NO)O1

| conformer | shape | energy above the lowest (kcal/mol) |
| --- | --- | --- |
| 1 | C1-N2-C3-C4 86°; N2-C3-C4-O5 56°; C3-C4-O5-H19 -45°; C1-N2-C6-C7 -175°; C7-C8-N9-O10 -177°; hydrogen bond O5-H···N2 2.26 Å | 0.00 |
| 2 | C1-N2-C3-C4 66°; N2-C3-C4-O5 72°; C3-C4-O5-H19 -72°; C1-N2-C6-C7 52°; C7-C8-N9-O10 -64°; hydrogen bond O5-H···O11 1.90 Å | 0.08 |
| 3 | C1-N2-C3-C4 -76°; N2-C3-C4-O5 -53°; C3-C4-O5-H19 38°; C1-N2-C6-C7 56°; C7-C8-N9-O10 -177°; hydrogen bond O5-H···N2 2.23 Å | 0.34 |
| 4 | C1-N2-C3-C4 171°; N2-C3-C4-O5 85°; C3-C4-O5-H19 -73°; C1-N2-C6-C7 -65°; C7-C8-N9-O10 52°; hydrogen bond O5-H···O11 1.85 Å | 0.69 |
| 5 | C1-N2-C3-C4 149°; N2-C3-C4-O5 -53°; C3-C4-O5-H19 44°; C1-N2-C6-C7 -72°; C7-C8-N9-O10 56°; hydrogen bond O5-H···N2 2.26 Å; hydrogen bond O10-H···O11 2.22 Å | 0.94 |

CN(CCO)[C@@H]1CCCC[C@H]1OC(F)(F)F

| conformer | shape | energy above the lowest (kcal/mol) |
| --- | --- | --- |
| 1 | C1-N2-C3-C4 -78°; N2-C3-C4-O5 -52°; C3-C4-O5-H24 37°; C1-N2-C6-C7 72°; C10-C11-O12-C13 -94°; N2 on C6 equatorial; O12 on C11 equatorial; hydrogen bond O5-H···N2 2.18 Å | 0.00 |
| 2 | C1-N2-C3-C4 155°; N2-C3-C4-O5 -53°; C3-C4-O5-H24 43°; C1-N2-C6-C7 48°; C10-C11-O12-C13 -107°; N2 on C6 equatorial; O12 on C11 equatorial; hydrogen bond O5-H···N2 2.26 Å | 0.01 |
| 3 | C1-N2-C3-C4 -128°; N2-C3-C4-O5 50°; C3-C4-O5-H24 -44°; C1-N2-C6-C7 175°; C10-C11-O12-C13 -125°; N2 on C6 axial; O12 on C11 axial; hydrogen bond O5-H···N2 2.21 Å | 2.53 |
| 4 | C1-N2-C3-C4 85°; N2-C3-C4-O5 -178°; C3-C4-O5-H24 67°; C1-N2-C6-C7 -153°; C10-C11-O12-C13 -96°; N2 on C6 equatorial; O12 on C11 equatorial | 3.58 |
| 5 | C1-N2-C3-C4 63°; N2-C3-C4-O5 -82°; C3-C4-O5-H24 -66°; C1-N2-C6-C7 49°; C10-C11-O12-C13 -109°; N2 on C6 equatorial; O12 on C11 equatorial | 4.28 |

CN(CCO)[C@@H]1CCSC1

| conformer | shape | energy above the lowest (kcal/mol) |
| --- | --- | --- |
| 1 | C1-N2-C3-C4 78°; N2-C3-C4-O5 52°; C3-C4-O5-H18 -37°; C1-N2-C6-C7 -58°; hydrogen bond O5-H···N2 2.20 Å | 0.00 |
| 2 | C1-N2-C3-C4 81°; N2-C3-C4-O5 53°; C3-C4-O5-H18 -40°; C1-N2-C6-C7 -165°; hydrogen bond O5-H···N2 2.20 Å | 0.09 |
| 3 | C1-N2-C3-C4 154°; N2-C3-C4-O5 -52°; C3-C4-O5-H18 36°; C1-N2-C6-C7 45°; hydrogen bond O5-H···N2 2.19 Å | 0.82 |
| 4 | C1-N2-C3-C4 -156°; N2-C3-C4-O5 50°; C3-C4-O5-H18 -34°; C1-N2-C6-C7 68°; hydrogen bond O5-H···N2 2.17 Å | 2.26 |
| 5 | C1-N2-C3-C4 -61°; N2-C3-C4-O5 -72°; C3-C4-O5-H18 -179°; C1-N2-C6-C7 -61° | 3.18 |